Computed bonds broken and formed (gas phase, 298.15 K, bond dissociation enthalpies in kJ/mol, from a machine-learned potential, ±3 kJ/mol)

O=[N+]([O-])c1ccc(C2COOC2)cc1 + CCl (chloromethane) → CC1COOC1 + O=[N+]([O-])c1ccc(Cl)cc1; broken C-C in O=[N+]([O-])c1ccc(C2COOC2)cc1 431.5, C-Cl in CCl (chloromethane) 349.7; formed C-C in CC1COOC1 375.2, C-Cl in O=[N+]([O-])c1ccc(Cl)cc1 404.5; ΔH 781.2 - 779.7 = 1.5 kJ/mol